## Electron affinities of radicals, computed (gas phase, 298.15 K, machine-learned potential, ±2 kJ/mol)

radical              anion                 electron affinity (kJ/mol)
[CH2]C(=O)NCC(=O)CS  [CH2-]C(=O)NCC(=O)CS  197.6
CC(=O)[N]CC(=O)CS    CC(=O)[N-]CC(=O)CS    332.1
CC(=O)N[CH]C(=O)CS   CC(=O)N[CH-]C(=O)CS   210.9
CC(=O)NCC(=O)[CH]S   CC(=O)NCC(=O)[CH-]S   210.7
CC(=O)NCC(=O)C[S]    CC(=O)NCC(=O)C[S-]    293.7